Computed positions (Å) and forces (eV/Å, ±0.009), a distorted molecule. Atoms in the order of the SMILES, hydrogens last

**c1ccc([C@@H]2N[C@@H]2c2ccco2)cc1**

Energy above the relaxed shape: 6.373 eV

C1: at (0.017, -2.158, -2.507); force (5.177, 6.036, -8.820)
C2: at (0.091, -0.651, -2.692); force (-3.750, -8.575, 5.689)
C3: at (-0.526, 0.045, -1.757); force (0.527, 5.985, -1.004)
C4: at (-1.027, -0.330, -0.596); force (-4.896, -8.146, 4.298)
C5: at (-1.935, 0.394, 0.466); force (10.139, 1.966, -4.881)
N6: at (-1.510, 1.832, 0.304); force (-7.943, 5.712, -5.296)
C7: at (-1.107, 1.243, 1.349); force (6.029, -4.124, 8.342)
C8: at (0.482, 1.165, 1.458); force (-6.423, -4.956, 5.823)
C9: at (1.514, 1.484, 0.841); force (0.524, 6.724, -8.256)
C10: at (2.670, 1.263, 1.485); force (4.308, -0.259, -1.534)
C11: at (2.410, 0.400, 2.412); force (-4.299, -0.760, 3.269)
O12: at (0.952, 0.374, 2.555); force (1.120, 0.022, -0.578)
C13: at (-1.129, -1.863, -0.503); force (0.081, 1.931, 1.019)
C14: at (-0.484, -2.688, -1.502); force (-4.375, -3.466, 9.238)
H15: at (0.535, -2.657, -3.358); force (-0.478, -0.154, 1.028)
H16: at (0.574, -0.370, -3.434); force (3.885, 3.080, -6.594)
H17: at (-0.587, 1.127, -1.880); force (0.268, 0.142, -0.236)
H18: at (-2.767, 0.007, 0.732); force (-5.712, -1.904, 1.658)
H19: at (-2.413, 2.401, 0.546); force (2.301, -0.691, -0.967)
H20: at (-1.508, 1.341, 2.381); force (0.133, 0.443, -0.709)
H21: at (1.325, 2.156, -0.059); force (0.893, -0.945, 0.983)
H22: at (3.628, 1.522, 1.098); force (0.466, 0.167, 0.047)
H23: at (2.856, -0.034, 3.257); force (0.769, -0.522, 0.509)
H24: at (-1.691, -2.428, 0.367); force (1.306, 1.507, -1.674)
H25: at (-0.443, -3.744, -1.124); force (-0.048, 0.784, -1.358)